## Conformers (computed, gas phase, atoms numbered as in the SMILES, hydrogens last, from a machine-learned potential, ±0.4 kJ/mol)

### C=C[C@@H](N)C[C@@H](C=C)C(C)=O

conformer: shape, ΔE (kJ/mol)
1: C1-C2-C3-N4 118°; C2-C3-N4-H16 66°; C2-C3-C5-C6 57°; C3-C5-C6-C7 161°; C5-C6-C7-C8 -126°, 0.00
2: C1-C2-C3-N4 124°; C2-C3-N4-H16 178°; C2-C3-C5-C6 63°; C3-C5-C6-C7 63°; C5-C6-C7-C8 -128°, 0.78
3: C1-C2-C3-N4 125°; C2-C3-N4-H16 -51°; C2-C3-C5-C6 -173°; C3-C5-C6-C7 -175°; C5-C6-C7-C8 -124°, 0.96
4: C1-C2-C3-N4 120°; C2-C3-N4-H16 60°; C2-C3-C5-C6 -180°; C3-C5-C6-C7 175°; C5-C6-C7-C8 103°, 1.72
5: C1-C2-C3-N4 4°; C2-C3-N4-H16 -173°; C2-C3-C5-C6 172°; C3-C5-C6-C7 175°; C5-C6-C7-C8 -124°, 6.55

### C=C[C@@H](N)C[C@H](C=C)C(C)=O

1: C1-C2-C3-N4 116°; C2-C3-N4-H16 -52°; C2-C3-C5-C6 -177°; C3-C5-C6-C7 -164°; C5-C6-C7-C8 125°, 0.00
2: C1-C2-C3-N4 116°; C2-C3-N4-H16 -56°; C2-C3-C5-C6 174°; C3-C5-C6-C7 -69°; C5-C6-C7-C8 121°, 7.00
3: C1-C2-C3-N4 -9°; C2-C3-N4-H16 -169°; C2-C3-C5-C6 -179°; C3-C5-C6-C7 -55°; C5-C6-C7-C8 125°, 10.38
4: C1-C2-C3-N4 -3°; C2-C3-N4-H16 -61°; C2-C3-C5-C6 -63°; C3-C5-C6-C7 -164°; C5-C6-C7-C8 125°, 11.17
5: C1-C2-C3-N4 122°; C2-C3-N4-H16 -52°; C2-C3-C5-C6 65°; C3-C5-C6-C7 -176°; C5-C6-C7-C8 -6°, 12.02

### CC(=O)[C@@H]1CCC(=O)[C@@H](F)C1

1: C1-C2-C4-C5 -82°, 0.00
2: C1-C2-C4-C5 177°, 0.14
3: C1-C2-C4-C5 -86°, 11.70
4: C1-C2-C4-C5 -77°, 15.02

### CC(=O)[C@@H]1CCC(=O)[C@H](F)C1

1: C1-C2-C4-C5 -167°, 0.00
2: C1-C2-C4-C5 81°, 2.31
3: C1-C2-C4-C5 -169°, 12.83
4: C1-C2-C4-C5 -88°, 13.15
5: C1-C2-C4-C5 48°, 22.38